Conformers (computed, isolated molecules, atoms numbered as in the SMILES, hydrogens last, ±0.4 kJ/mol):

**O=C(O)[C@H](S(=O)(=O)c1nnon1)S(=O)(=O)c1nccc2nsnc12**

conformer: shape | relative energy (kJ/mol)
- 1: O1-C2-O3-H25 1°; O1-C2-C4-S5 61°; C2-C4-S5-O6 59°; C4-S5-C8-N9 88°; C2-C4-S13-O14 -49° | 0.00
- 2: O1-C2-O3-H25 0°; O1-C2-C4-S5 64°; C2-C4-S5-O6 178°; C4-S5-C8-N9 -98°; C2-C4-S13-O14 -59° | 1.16
- 3: O1-C2-O3-H25 0°; O1-C2-C4-S5 63°; C2-C4-S5-O6 43°; C4-S5-C8-N9 -98°; C2-C4-S13-O14 -60° | 1.23
- 4: O1-C2-O3-H25 0°; O1-C2-C4-S5 -154°; C2-C4-S5-O6 55°; C4-S5-C8-N9 -53°; C2-C4-S13-O14 -180° | 4.83
- 5: O1-C2-O3-H25 -172°; O1-C2-C4-S5 -101°; C2-C4-S5-O6 -82°; C4-S5-C8-N9 -46°; C2-C4-S13-O14 175°; hydrogen bond O3-H···O15 1.91 Å | 7.87

**N/N=C\C=C/C1CC1**

- 1: H9-N1-N2-C3 162°; N2-C3-C4-C5 -164°; C4-C5-C6-C7 -146° | 0.00
- 2: H9-N1-N2-C3 -152°; N2-C3-C4-C5 -54°; C4-C5-C6-C7 -149° | 2.81
- 3: H9-N1-N2-C3 29°; N2-C3-C4-C5 -61°; C4-C5-C6-C7 -155° | 7.79
- 4: H9-N1-N2-C3 162°; N2-C3-C4-C5 -165°; C4-C5-C6-C7 116° | 8.79
- 5: H9-N1-N2-C3 162°; N2-C3-C4-C5 -163°; C4-C5-C6-C7 28° | 13.17

18
N/N=C\C=C/C1CC1 conformer 1, 0.00 kJ/mol
N -2.565 1.145 2.467
N -2.124 -0.149 2.248
C -1.099 -0.295 1.485
C -0.333 0.769 0.851
C 0.527 0.591 -0.166
C 0.801 -0.666 -0.875
C 2.206 -0.915 -1.374
C 1.122 -0.592 -2.351
H -3.509 1.098 2.812
H -2.523 1.733 1.644
H -0.783 -1.322 1.354
H -0.434 1.765 1.265
H 1.081 1.453 -0.524
H 0.247 -1.536 -0.559
H 2.942 -0.153 -1.164
H 2.573 -1.928 -1.333
H 1.122 0.389 -2.802
H 0.747 -1.385 -2.978

18
N/N=C\C=C/C1CC1 conformer 2, 2.81 kJ/mol
N 1.506 1.648 -0.479
N 0.438 2.422 -0.867
C -0.706 2.205 -0.323
C -1.036 1.267 0.762
C -0.776 -0.049 0.789
C -0.144 -0.832 -0.279
C -0.543 -2.280 -0.434
C 0.806 -1.942 0.113
H 2.351 2.183 -0.593
H 1.422 1.254 0.453
H -1.496 2.857 -0.677
H -1.590 1.694 1.591
H -1.090 -0.611 1.663
H 0.102 -0.295 -1.182
H -1.285 -2.664 0.250
H -0.603 -2.668 -1.439
H 0.975 -2.096 1.169
H 1.669 -2.094 -0.517

18
N/N=C\C=C/C1CC1 conformer 3, 7.79 kJ/mol
N 0.454 2.012 -1.282
N 1.751 1.651 -1.020
C 2.057 0.403 -1.026
C 1.153 -0.745 -1.233
C 0.106 -1.057 -0.457
C -0.316 -0.319 0.744
C -1.091 -1.053 1.808
C -1.795 -0.053 0.947
H -0.254 1.340 -1.017
H 0.278 2.926 -0.904
H 3.116 0.201 -0.917
H 1.395 -1.401 -2.061
H -0.486 -1.930 -0.711
H 0.362 0.451 1.085
H -1.291 -2.100 1.631
H -0.894 -0.792 2.835
H -2.469 -0.425 0.190
H -2.075 0.891 1.388

18
N/N=C\C=C/C1CC1 conformer 4, 8.79 kJ/mol
N 1.813 1.156 2.683
N 0.604 0.487 2.639
C 0.319 -0.140 1.553
C 1.171 -0.256 0.375
C 0.750 -0.659 -0.835
C -0.653 -0.950 -1.220
C -1.312 -0.097 -2.272
C -1.775 -0.024 -0.846
H 1.778 1.819 3.439
H 2.056 1.622 1.818
H -0.631 -0.657 1.561
H 2.228 -0.063 0.513
H 1.494 -0.792 -1.613
H -0.901 -2.004 -1.269
H -1.948 -0.585 -2.994
H -0.744 0.740 -2.652
H -1.517 0.861 -0.285
H -2.731 -0.459 -0.596

**C=C[C@H]1C[C@H]1COc1ccc2ccccc2c1**

- 1: C1-C2-C3-C4 21°; C4-C5-C6-O7 150°; C5-C6-O7-C8 -179°; C6-O7-C8-C9 180° | 0.00
- 2: C1-C2-C3-C4 20°; C4-C5-C6-O7 152°; C5-C6-O7-C8 179°; C6-O7-C8-C9 180° | 0.02
- 3: C1-C2-C3-C4 151°; C4-C5-C6-O7 -86°; C5-C6-O7-C8 -180°; C6-O7-C8-C9 179° | 1.62
- 4: C1-C2-C3-C4 -118°; C4-C5-C6-O7 161°; C5-C6-O7-C8 -178°; C6-O7-C8-C9 180° | 5.21
- 5: C1-C2-C3-C4 20°; C4-C5-C6-O7 151°; C5-C6-O7-C8 179°; C6-O7-C8-C9 0° | 7.16

**Nc1ccc(/C(=C/C(F)(F)F)C2CC2)cc1**

- 1: H17-N1-C2-C3 26°; C4-C5-C6-C7 77°; C6-C7-C8-F9 -62°; C5-C6-C12-C13 -30° | 0.00
- 2: H17-N1-C2-C3 26°; C4-C5-C6-C7 -146°; C6-C7-C8-F9 80°; C5-C6-C12-C13 44° | 2.35

**Nc1ccc(/C(=C\C(F)(F)F)C2CC2)cc1**

- 1: H17-N1-C2-C3 26°; C4-C5-C6-C7 -136°; C6-C7-C8-F9 31°; C5-C6-C12-C13 -168° | 0.00
- 2: H17-N1-C2-C3 157°; C4-C5-C6-C7 -128°; C6-C7-C8-F9 154°; C5-C6-C12-C13 83° | 4.11
- 3: H17-N1-C2-C3 -156°; C4-C5-C6-C7 -57°; C6-C7-C8-F9 -33°; C5-C6-C12-C13 -156° | 4.77
- 4: H17-N1-C2-C3 27°; C4-C5-C6-C7 133°; C6-C7-C8-F9 89°; C5-C6-C12-C13 -27° | 9.19

**CC(=O)N/C=C/[C@H](C=O)Cc1ccccc1**

- 1: C1-C2-N4-C5 178°; C2-N4-C5-C6 -179°; C5-C6-C7-C8 -113°; C6-C7-C8-O9 -117°; C6-C7-C10-C11 -63° | 0.00
- 2: C1-C2-N4-C5 178°; C2-N4-C5-C6 -180°; C5-C6-C7-C8 -115°; C6-C7-C8-O9 -117°; C6-C7-C10-C11 -68° | 0.02
- 3: C1-C2-N4-C5 179°; C2-N4-C5-C6 179°; C5-C6-C7-C8 -112°; C6-C7-C8-O9 -137°; C6-C7-C10-C11 46° | 0.49
- 4: C1-C2-N4-C5 -178°; C2-N4-C5-C6 -180°; C5-C6-C7-C8 -110°; C6-C7-C8-O9 -138°; C6-C7-C10-C11 47° | 0.59
- 5: C1-C2-N4-C5 -178°; C2-N4-C5-C6 1°; C5-C6-C7-C8 -123°; C6-C7-C8-O9 -125°; C6-C7-C10-C11 -67° | 5.43